**Conformers, calculated (gas phase, atoms numbered as in the SMILES, hydrogens last, machine-learned potential, ±0.4 kJ/mol)**

C=CCc1nccc(-c2ccc(C#N)cc2)n1

conformer,shape,energy above the lowest (kJ/mol)
1,C1-C2-C3-C4 118°; C2-C3-C4-N5 73°; C7-C8-C9-C10 -159°,0.00
2,C1-C2-C3-C4 -120°; C2-C3-C4-N5 -76°; C7-C8-C9-C10 -22°,0.00
3,C1-C2-C3-C4 -118°; C2-C3-C4-N5 107°; C7-C8-C9-C10 157°,0.33
4,C1-C2-C3-C4 118°; C2-C3-C4-N5 -106°; C7-C8-C9-C10 158°,0.51

C=CCc1nccc(C#CC)n1

conformer,shape,energy above the lowest (kJ/mol)
1,C1-C2-C3-C4 120°; C2-C3-C4-N5 -101°,0.00
2,C1-C2-C3-C4 -119°; C2-C3-C4-N5 -77°,0.11
3,C1-C2-C3-C4 -1°; C2-C3-C4-N5 -89°,2.85

C=CCc1nccc(CCO)n1

conformer,shape,energy above the lowest (kJ/mol)
1,C1-C2-C3-C4 -119°; C2-C3-C4-N5 -82°; C7-C8-C9-C10 -154°; C8-C9-C10-O11 -70°; C9-C10-O11-H24 59°; hydrogen bond O11-H···N12 2.06 Å,0.00
2,C1-C2-C3-C4 119°; C2-C3-C4-N5 -110°; C7-C8-C9-C10 143°; C8-C9-C10-O11 70°; C9-C10-O11-H24 -53°; hydrogen bond O11-H···N12 2.03 Å,0.07
3,C1-C2-C3-C4 -114°; C2-C3-C4-N5 -102°; C7-C8-C9-C10 136°; C8-C9-C10-O11 71°; C9-C10-O11-H24 -52°; hydrogen bond O11-H···N12 2.03 Å,0.32
4,C1-C2-C3-C4 119°; C2-C3-C4-N5 -103°; C7-C8-C9-C10 -149°; C8-C9-C10-O11 -70°; C9-C10-O11-H24 57°; hydrogen bond O11-H···N12 2.04 Å,0.38
5,C1-C2-C3-C4 1°; C2-C3-C4-N5 -98°; C7-C8-C9-C10 128°; C8-C9-C10-O11 70°; C9-C10-O11-H24 -48°; hydrogen bond O11-H···N12 2.04 Å,2.49